# Interaction energies of N[C@@H]1CC[C@@H]1S and CNC(C)=O (N-methylacetamide), S···H (calculated, gas phase, molecules kept rigid in the shapes that they have in contact, zero with the same shapes far apart, ±0.1 kcal/mol)

distance (Å)  interaction energy (kcal/mol)
2.60          -3.2
2.80          -4.7
3.00          -5.0
3.20          -4.8
3.40          -4.4
3.70          -3.6
4.00          -2.8
4.50          -1.9
5.00          -1.3
6.00          -0.6
7.00          -0.3
9.00          -0.1